# Calculated enthalpies of isomers of C10H11NO3 (isolated molecules, 298.15 K, from a machine-learned potential, ±1 kJ/mol)

isomer	enthalpy above the lowest of these (kJ/mol)
O=C(Cc1ccco1)O/N=C\C1CC1	0
O=C(Cc1ccco1)O/N=C/C1CC1	1